Computed bond lengths and angles (isolated molecules, atoms numbered as in the SMILES, hydrogens last):

**NS(=O)(=O)[C@](O)(c1ccccc1)c1ccnnc1**

bond: length (Å)
- N1-S2: 1.623
- S2=O3: 1.430
- S2=O4: 1.426
- S2-C5: 1.836
- C5-O6: 1.409
- C5-C7: 1.512
- C7:C8: 1.396
- C8:C9: 1.389
- C9:C10: 1.392
- C10:C11: 1.389
- C11:C12: 1.392
- C5-C13: 1.519
- C13:C14: 1.377
- C14:C15: 1.397
- C15:N16: 1.326
- N16:N17: 1.337
- N17:C18: 1.325
- C12:C7: 1.393
- C18:C13: 1.402

angle: value (degrees)
- N1-S2-O3: 107.1
- N1-S2-O4: 107.2
- N1-S2-C5: 105.5
- O3-S2-O4: 121.8
- O3-S2-C5: 104.7
- O4-S2-C5: 109.4
- S2-C5-O6: 104.8
- S2-C5-C7: 109.4
- S2-C5-C13: 111.3
- O6-C5-C7: 108.9
- O6-C5-C13: 110.4
- C7-C5-C13: 111.7
- C5-C7-C8: 119.7
- C5-C7-C12: 120.5

**NS(=O)(=O)[C@H](O)[C@](Sc1nnns1)(C(=O)CBr)c1nnon1**

bond: length (Å)
- N1-S2: 1.622
- S2=O3: 1.420
- S2=O4: 1.436
- S2-C5: 1.856
- C5-O6: 1.385
- C5-C7: 1.560
- C7-S8: 1.838
- S8-C9: 1.732
- C9:N10: 1.312
- N10:N11: 1.360
- N11:N12: 1.270
- N12:S13: 1.690
- C7-C14: 1.555
- C14=O15: 1.213
- C14-C16: 1.500
- C16-Br17: 1.941
- C7-C18: 1.494
- C18:N19: 1.381
- N19:N20: 1.254
- N20:O21: 1.395
- O21:N22: 1.346
- S13:C9: 1.705
- N22:C18: 1.298

angle: value (degrees)
- N1-S2-O3: 107.2
- N1-S2-O4: 106.1
- N1-S2-C5: 106.9
- O3-S2-O4: 122.3
- O3-S2-C5: 106.6
- O4-S2-C5: 107.0
- S2-C5-O6: 110.7
- S2-C5-C7: 109.8
- O6-C5-C7: 114.2
- C5-C7-S8: 112.0
- C5-C7-C14: 107.6
- C5-C7-C18: 110.5
- S8-C7-C14: 101.4
- S8-C7-C18: 110.3

**NS(=O)(=O)[C@H](O)C1C[C@H]2COC[C@@H]2C1**

bond: length (Å)
- N1-S2: 1.630
- S2=O3: 1.430
- S2=O4: 1.426
- S2-C5: 1.806
- C5-O6: 1.404
- C5-C7: 1.523
- C7-C8: 1.568
- C8-C9: 1.517
- C9-C10: 1.509
- C10-O11: 1.442
- O11-C12: 1.442
- C12-C13: 1.509
- C13-C14: 1.517
- C14-C7: 1.559
- C13-C9: 1.519

angle: value (degrees)
- N1-S2-O3: 106.3
- N1-S2-O4: 106.9
- N1-S2-C5: 106.3
- O3-S2-O4: 122.3
- O3-S2-C5: 105.8
- O4-S2-C5: 108.3
- S2-C5-O6: 108.0
- S2-C5-C7: 111.4
- O6-C5-C7: 114.9
- C5-C7-C8: 110.6
- C5-C7-C14: 115.1
- C8-C7-C14: 106.4
- C7-C8-C9: 102.8
- C8-C9-C10: 127.4

**NS(=O)(=O)[C@H](O)C1C[C@@H]2COC[C@H]2C1**

bond: length (Å)
- N1-S2: 1.630
- S2=O3: 1.426
- S2=O4: 1.429
- S2-C5: 1.806
- C5-O6: 1.404
- C5-C7: 1.524
- C7-C8: 1.560
- C8-C9: 1.516
- C9-C10: 1.509
- C10-O11: 1.442
- O11-C12: 1.442
- C12-C13: 1.509
- C13-C14: 1.518
- C14-C7: 1.566
- C13-C9: 1.519

angle: value (degrees)
- N1-S2-O3: 106.9
- N1-S2-O4: 106.3
- N1-S2-C5: 106.0
- O3-S2-O4: 122.2
- O3-S2-C5: 108.0
- O4-S2-C5: 106.4
- S2-C5-O6: 108.2
- S2-C5-C7: 111.7
- O6-C5-C7: 114.7
- C5-C7-C8: 110.1
- C5-C7-C14: 114.6
- C8-C7-C14: 106.2
- C7-C8-C9: 102.2
- C8-C9-C10: 127.4

**NS(=O)(=O)[C@H](O)[C@H]1C[C@@H]2COC[C@@H]2C1**

bond: length (Å)
- N1-S2: 1.634
- S2=O3: 1.428
- S2=O4: 1.434
- S2-C5: 1.804
- C5-O6: 1.401
- C5-C7: 1.511
- C7-C8: 1.530
- C8-C9: 1.531
- C9-C10: 1.536
- C10-O11: 1.421
- O11-C12: 1.419
- C12-C13: 1.527
- C13-C14: 1.538
- C14-C7: 1.531
- C13-C9: 1.559

angle: value (degrees)
- N1-S2-O3: 108.2
- N1-S2-O4: 107.7
- N1-S2-C5: 104.5
- O3-S2-O4: 121.6
- O3-S2-C5: 108.6
- O4-S2-C5: 105.0
- S2-C5-O6: 108.3
- S2-C5-C7: 114.3
- O6-C5-C7: 109.1
- C5-C7-C8: 111.5
- C5-C7-C14: 115.4
- C8-C7-C14: 102.2
- C7-C8-C9: 104.0
- C8-C9-C10: 113.5

**NS(=O)(=O)[C@H](O)[C@@H]1C[C@@H]2COC[C@@H]2C1**

bond: length (Å)
- N1-S2: 1.638
- S2=O3: 1.434
- S2=O4: 1.428
- S2-C5: 1.805
- C5-O6: 1.401
- C5-C7: 1.511
- C7-C8: 1.529
- C8-C9: 1.535
- C9-C10: 1.529
- C10-O11: 1.421
- O11-C12: 1.420
- C12-C13: 1.528
- C13-C14: 1.533
- C14-C7: 1.530
- C13-C9: 1.558

angle: value (degrees)
- N1-S2-O3: 108.1
- N1-S2-O4: 107.7
- N1-S2-C5: 104.6
- O3-S2-O4: 121.6
- O3-S2-C5: 104.8
- O4-S2-C5: 108.9
- S2-C5-O6: 108.2
- S2-C5-C7: 114.7
- O6-C5-C7: 108.9
- C5-C7-C8: 115.7
- C5-C7-C14: 111.6
- C8-C7-C14: 101.9
- C7-C8-C9: 104.4
- C8-C9-C10: 114.2